Computed geometry and vibrations (gas phase, Å, at the energy minimum)

COc1ccc(/C=C/C=C\C=C/C2CC2)cc1, C16H18O:

Vibrational wavenumbers, cm⁻¹: 17, 28, 37, 47, 72, 107, 118, 142, 152, 189, 246, 260, 267, 269, 329, 352, 394, 413, 434, 469, 517, 547, 559, 581, 649, 702, 727, 760, 775, 786, 805, 820, 829, 839, 859, 869, 876, 912, 946, 958, 963, 976, 988, 1006, 1015, 1028, 1052, 1076, 1083, 1127, 1127, 1137, 1183, 1195, 1197, 1204, 1214, 1220, 1238, 1262, 1278, 1291, 1307, 1332, 1341, 1351, 1357, 1416, 1453, 1474, 1479, 1489, 1506, 1512, 1517, 1552, 1612, 1627, 1659, 1671, 1682, 3021, 3090, 3137, 3137, 3145, 3150, 3150, 3158, 3172, 3174, 3178, 3185, 3191, 3198, 3207, 3219, 3232, 3246
Zero-point energy: 8.049 eV
Entropy at 298.15 K (vibrations below 60 cm^-1 counted as 60): 551.0 J/(mol K)
Rotational constants (GHz): 2.009, 0.110, 0.105

35
COc1ccc(/C=C/C=C\C=C/C2CC2)cc1
H -0.4230 5.7700 0.8663
H 0.6615 -7.3420 1.0186
C -0.2653 -5.4805 0.2278
C 0.5631 -6.7409 0.1282
H 0.1728 -0.2491 -0.2986
C -0.7730 -6.6788 -0.5414
C -0.4619 3.6323 0.9888
H 1.4440 3.6462 -2.3483
C -0.5637 -2.5375 1.0595
C -0.1339 4.8470 0.3884
O 0.9376 5.9589 -1.4938
C 0.5732 2.4338 -0.8037
H 0.4062 -2.2639 -0.8638
C -0.7116 -1.2421 1.4220
H -0.9844 1.3044 2.0614
C 0.9074 3.6263 -1.4105
H 1.4433 -6.6994 -0.4957
C 0.0346 -3.0083 -0.1721
H -0.4952 7.3107 -0.8422
C -0.3028 -0.0858 0.6599
H -1.5889 -7.2385 -0.1111
C -0.1227 2.4078 0.4168
H -0.9991 3.6424 1.9286
C 0.1649 -4.2991 -0.5330
H -0.7352 -5.3042 1.1831
C 0.5573 4.8440 -0.8173
H -0.7941 -6.5930 -1.6175
H 0.8592 1.5085 -1.2842
H 1.0384 7.3268 0.0637
H 0.6315 -4.5132 -1.4896
C 0.5880 7.2043 -0.9227
H 0.9778 7.9609 -1.5951
H -0.9266 -3.2862 1.7512
H -1.1823 -1.0354 2.3766
C -0.4973 1.1735 1.0996

COc1ccc(/C=C/C=C\C=C\CO)cc1, C14H16O2:

Vibrational wavenumbers, cm⁻¹: 18, 32, 53, 54, 96, 113, 123, 153, 178, 200, 225, 265, 268, 284, 328, 363, 402, 420, 443, 452, 479, 512, 546, 581, 646, 662, 728, 775, 784, 820, 838, 856, 867, 876, 946, 948, 959, 975, 992, 1013, 1027, 1030, 1067, 1082, 1120, 1130, 1172, 1183, 1196, 1205, 1214, 1234, 1257, 1279, 1294, 1303, 1322, 1338, 1349, 1353, 1366, 1419, 1447, 1463, 1480, 1507, 1513, 1517, 1552, 1615, 1630, 1659, 1673, 1691, 3019, 3022, 3090, 3092, 3137, 3147, 3150, 3156, 3159, 3169, 3175, 3180, 3190, 3208, 3222, 3834
Zero-point energy: 7.247 eV
Entropy at 298.15 K (vibrations below 60 cm^-1 counted as 60): 541.9 J/(mol K)
Rotational constants (GHz): 1.353, 0.138, 0.126

32
COc1ccc(/C=C/C=C\C=C\CO)cc1
C -0.2547 1.4606 0.9451
H 4.1812 -1.6177 -2.8722
H 0.2456 -3.9898 -2.4711
H 4.9207 -3.7170 -2.0492
H 4.2056 -2.4384 -4.4348
C -0.3106 2.6545 1.6331
H -3.4420 4.7365 2.9316
H 0.5800 -0.6363 -0.6484
O 5.0729 -3.4983 -2.9710
H 2.4335 -4.0657 -3.5589
C -1.4795 3.0287 2.3053
H -3.5008 2.4494 2.7873
H 2.0886 -1.5698 -1.8301
C -2.6061 4.6307 3.6252
O -1.4321 4.2227 2.9499
C -2.5119 0.9854 1.5786
C 4.0540 -2.5854 -3.3664
H 0.5387 3.3217 1.6667
H -2.2728 -1.2509 0.2479
C -1.3597 0.5940 0.8997
H -2.8744 3.9235 4.4119
C -2.5863 2.1884 2.2784
H -2.3778 5.5945 4.0671
C 1.8023 -2.5098 -2.2890
H 0.6613 1.1977 0.4349
C -0.4610 -2.4539 -1.2383
H -1.4058 -2.9716 -1.1173
C 2.6885 -3.1201 -3.0914
C -0.3468 -1.1873 -0.5540
C 0.4828 -3.0384 -2.0102
C -1.3547 -0.6749 0.1794
H -3.3787 0.3371 1.5604

COc1ccc(/C=C/C=C/C=C/O)cc1, C13H14O2:

Vibrational wavenumbers, cm⁻¹: 20, 42, 55, 74, 108, 130, 168, 196, 205, 246, 248, 282, 312, 360, 404, 423, 430, 452, 454, 502, 531, 591, 603, 650, 728, 778, 808, 823, 838, 856, 864, 886, 927, 947, 965, 976, 1013, 1028, 1083, 1114, 1129, 1164, 1175, 1183, 1196, 1206, 1214, 1244, 1260, 1289, 1321, 1328, 1332, 1338, 1342, 1364, 1416, 1455, 1480, 1506, 1518, 1553, 1620, 1645, 1660, 1676, 1702, 3021, 3089, 3136, 3138, 3139, 3146, 3154, 3159, 3174, 3190, 3208, 3208, 3219, 3825
Zero-point energy: 6.462 eV
Entropy at 298.15 K (vibrations below 60 cm^-1 counted as 60): 511.5 J/(mol K)
Rotational constants (GHz): 3.836, 0.138, 0.133

29
COc1ccc(/C=C/C=C/C=C/O)cc1
H 0.0899 1.2387 2.6452
C 0.0374 0.7742 0.0342
C 0.2572 2.4312 -4.5966
H 0.1239 1.8022 0.3734
C 0.1340 1.6026 -2.2747
C 0.2650 2.1783 -5.9130
H -0.2298 -1.9685 -0.1714
C 0.0299 0.5505 -1.2942
C -0.1876 -1.6029 0.8449
O -0.2983 -3.0520 4.1509
H 0.7148 -2.1453 5.7176
H 0.4504 3.9731 -6.5091
C -0.2152 -2.0771 3.2080
H 0.3429 3.4559 -4.2483
C -0.0094 0.1838 2.4237
C 0.1418 1.3872 -3.6064
H -0.3692 -3.5701 1.6876
H -1.0570 -1.9678 5.7493
C -0.0866 -0.7208 3.4816
H 0.2146 2.6198 -1.9037
H -0.0447 -0.3553 4.4958
C -0.2338 -2.6400 5.5017
H -0.0521 -0.4611 -1.6768
H 0.1817 1.1774 -6.3117
C -0.2669 -2.5117 1.8795
C -0.0546 -0.2264 1.0930
O 0.3746 3.1006 -6.9038
H 0.0610 0.3679 -3.9712
H -0.3141 -3.5446 6.0945

COc1ccc(/C=C/C=C/C=C\O)cc1, C13H14O2:

Vibrational wavenumbers, cm⁻¹: 18, 44, 52, 74, 96, 132, 147, 203, 227, 230, 237, 275, 334, 360, 391, 403, 428, 472, 518, 522, 545, 589, 650, 699, 728, 778, 781, 814, 828, 847, 865, 883, 932, 946, 955, 975, 1006, 1020, 1028, 1083, 1129, 1150, 1170, 1183, 1196, 1213, 1214, 1242, 1258, 1289, 1320, 1329, 1333, 1342, 1359, 1370, 1445, 1458, 1480, 1507, 1517, 1553, 1619, 1640, 1659, 1672, 1695, 3022, 3090, 3116, 3138, 3142, 3154, 3160, 3174, 3186, 3188, 3207, 3220, 3228, 3833
Zero-point energy: 6.467 eV
Entropy at 298.15 K (vibrations below 60 cm^-1 counted as 60): 512.5 J/(mol K)
Rotational constants (GHz): 2.913, 0.148, 0.141

29
COc1ccc(/C=C/C=C/C=C\O)cc1
C 2.9839 -2.1222 -0.7843
H -2.5568 1.9396 2.3881
H -4.5596 3.1795 0.3352
H 0.6639 -0.7089 -2.7906
C 1.3874 -0.8562 0.5035
C 2.5119 -1.6526 0.4462
H 1.0487 -0.5042 1.4679
O 4.0961 -2.8997 -0.7310
H 4.8906 -2.5687 -2.6188
C -4.8262 3.5040 2.3589
C -2.9693 2.1648 1.4078
H 2.6565 -2.1190 -2.9171
C 1.1797 -0.9721 -1.8759
H -3.7110 2.8583 3.7634
O -4.5103 3.3827 3.6743
H -5.7158 4.0994 2.2246
C 0.6886 -0.4978 -0.6615
C 4.5931 -3.3876 -1.9616
H -0.9246 0.5606 -1.6311
H 3.8518 -4.0082 -2.4677
H 5.4619 -3.9887 -1.7162
H -0.7626 0.6346 1.4227
C 2.3148 -1.7774 -1.9526
C -2.3239 1.6541 0.3373
C -4.1601 2.9759 1.3193
C -0.5087 0.3359 -0.6536
H -2.7105 1.8612 -0.6557
C -1.1391 0.8388 0.4262
H 3.0498 -1.9262 1.3425